Conformers (computed, isolated molecules, atoms numbered as in the SMILES, hydrogens last, ±0.1 kcal/mol):

**C[Si](C)(C)C=C=Cc1ccc(N)cc1**

conformer	shape	ΔE (kcal/mol)
1	C1-Si2-C5-C6 0°; C6-C7-C8-C9 178°; C10-C11-N12-H28 156°	0.00
2	C1-Si2-C5-C6 -124°; C6-C7-C8-C9 -1°; C10-C11-N12-H28 -156°	0.00
3	C1-Si2-C5-C6 -120°; C6-C7-C8-C9 -1°; C10-C11-N12-H28 27°	0.01
4	C1-Si2-C5-C6 -111°; C6-C7-C8-C9 -177°; C10-C11-N12-H28 27°	0.05
5	C1-Si2-C5-C6 163°; C6-C7-C8-C9 3°; C10-C11-N12-H28 -156°	0.53

**CC[C@H](C)c1ccc(Cl)cc1**

conformer	shape	ΔE (kcal/mol)
1	C1-C2-C3-C4 -175°; C2-C3-C5-C6 -119°	0.00
2	C1-C2-C3-C4 -64°; C2-C3-C5-C6 -115°	0.83
3	C1-C2-C3-C4 64°; C2-C3-C5-C6 -82°	1.22
4	C1-C2-C3-C4 51°; C2-C3-C5-C6 1°	3.17

**c1ccc(S[C@]23CCN[C@H]2CCCCN3)cc1**

conformer	shape	ΔE (kcal/mol)
1	C3-C4-S5-C6 -80°; C4-S5-C6-C7 -64°	0.00
2	C3-C4-S5-C6 94°; C4-S5-C6-C7 66°	2.80
3	C3-C4-S5-C6 90°; C4-S5-C6-C7 48°	3.13
4	C3-C4-S5-C6 65°; C4-S5-C6-C7 -70°	3.93
5	C3-C4-S5-C6 -94°; C4-S5-C6-C7 58°	4.59

**c1ccc(S[C@]23CCN[C@@H]2CCCCN3)cc1**

conformer	shape	ΔE (kcal/mol)
1	C3-C4-S5-C6 101°; C4-S5-C6-C7 -61°	0.00
2	C3-C4-S5-C6 101°; C4-S5-C6-C7 -68°	0.05
3	C3-C4-S5-C6 104°; C4-S5-C6-C7 -60°	1.11
4	C3-C4-S5-C6 -87°; C4-S5-C6-C7 36°	1.77
5	C3-C4-S5-C6 -110°; C4-S5-C6-C7 -161°	2.29

**C/N=C(/CC#N)Cc1ccco1**

conformer	shape	ΔE (kcal/mol)
1	N2-C3-C4-C5 -130°; N2-C3-C7-C8 -132°; C3-C7-C8-C9 -110°	0.00
2	N2-C3-C4-C5 -133°; N2-C3-C7-C8 -124°; C3-C7-C8-C9 -106°	0.03
3	N2-C3-C4-C5 -120°; N2-C3-C7-C8 -88°; C3-C7-C8-C9 15°	0.81
4	N2-C3-C4-C5 -125°; N2-C3-C7-C8 -83°; C3-C7-C8-C9 116°	0.85
5	N2-C3-C4-C5 125°; N2-C3-C7-C8 -65°; C3-C7-C8-C9 -63°	1.36

**C/N=C(\CC#N)Cc1ccco1**

conformer	shape	ΔE (kcal/mol)
1	N2-C3-C4-C5 -133°; N2-C3-C7-C8 -128°; C3-C7-C8-C9 -112°	0.00
2	N2-C3-C4-C5 -66°; N2-C3-C7-C8 -119°; C3-C7-C8-C9 91°	0.47
3	N2-C3-C4-C5 84°; N2-C3-C7-C8 115°; C3-C7-C8-C9 -93°	0.60
4	N2-C3-C4-C5 -84°; N2-C3-C7-C8 127°; C3-C7-C8-C9 112°	0.71
5	N2-C3-C4-C5 81°; N2-C3-C7-C8 115°; C3-C7-C8-C9 -37°	1.02